Computed conformers (isolated molecules, atoms numbered as in the SMILES, hydrogens last, machine-learned potential, ±0.4 kJ/mol)

**Clc1ccc(/C=C/C=C\C=C/[C@@H]2CO2)cc1**

conformer	shape	energy above the lowest (kJ/mol)
1	C4-C5-C6-C7 15°; C6-C7-C8-C9 -178°; C8-C9-C10-C11 179°; C10-C11-C12-C13 -149°	0.0
2	C4-C5-C6-C7 18°; C6-C7-C8-C9 176°; C8-C9-C10-C11 -50°; C10-C11-C12-C13 -167°	1.7
3	C4-C5-C6-C7 -1°; C6-C7-C8-C9 -173°; C8-C9-C10-C11 49°; C10-C11-C12-C13 -141°	3.8
4	C4-C5-C6-C7 -5°; C6-C7-C8-C9 180°; C8-C9-C10-C11 180°; C10-C11-C12-C13 75°	5.0

**Clc1ccc(/C=C/C=C/C=C/c2cccs2)cc1**

conformer	shape	energy above the lowest (kJ/mol)
1	C4-C5-C6-C7 0°; C6-C7-C8-C9 -180°; C8-C9-C10-C11 -180°; C10-C11-C12-C13 180°	0.0
2	C4-C5-C6-C7 -180°; C6-C7-C8-C9 180°; C8-C9-C10-C11 180°; C10-C11-C12-C13 0°	4.6
3	C4-C5-C6-C7 7°; C6-C7-C8-C9 -179°; C8-C9-C10-C11 -179°; C10-C11-C12-C13 6°	4.8
4	C4-C5-C6-C7 14°; C6-C7-C8-C9 26°; C8-C9-C10-C11 -180°; C10-C11-C12-C13 -180°	14.0

**Clc1ccc(/C=C/C=C/C=C\c2cccs2)cc1**

conformer	shape	energy above the lowest (kJ/mol)
1	C4-C5-C6-C7 1°; C6-C7-C8-C9 180°; C8-C9-C10-C11 -179°; C10-C11-C12-C13 -178°	0.0
2	C4-C5-C6-C7 -4°; C6-C7-C8-C9 179°; C8-C9-C10-C11 -175°; C10-C11-C12-C13 33°	3.2
3	C4-C5-C6-C7 178°; C6-C7-C8-C9 -11°; C8-C9-C10-C11 -174°; C10-C11-C12-C13 36°	17.1

**Clc1ccc(/C=C/C=C\C=C/c2cccs2)cc1**

conformer	shape	energy above the lowest (kJ/mol)
1	C4-C5-C6-C7 8°; C6-C7-C8-C9 -179°; C8-C9-C10-C11 -175°; C10-C11-C12-C13 -176°	0.0
2	C4-C5-C6-C7 -174°; C6-C7-C8-C9 -179°; C8-C9-C10-C11 -171°; C10-C11-C12-C13 30°	2.0
3	C4-C5-C6-C7 174°; C6-C7-C8-C9 180°; C8-C9-C10-C11 -169°; C10-C11-C12-C13 31°	2.0
4	C4-C5-C6-C7 161°; C6-C7-C8-C9 -171°; C8-C9-C10-C11 47°; C10-C11-C12-C13 20°	8.0

**FC(F)(F)/C=C/C=C\C=C/OC(F)(F)F**

conformer	shape	energy above the lowest (kJ/mol)
1	F1-C2-C5-C6 -1°; C5-C6-C7-C8 -180°; C7-C8-C9-C10 -180°; C9-C10-O11-C12 180°; C10-O11-C12-F13 -180°	0.0
2	F1-C2-C5-C6 122°; C5-C6-C7-C8 42°; C7-C8-C9-C10 -174°; C9-C10-O11-C12 -175°; C10-O11-C12-F13 59°	12.2
3	F1-C2-C5-C6 119°; C5-C6-C7-C8 -176°; C7-C8-C9-C10 50°; C9-C10-O11-C12 -178°; C10-O11-C12-F13 180°	13.4
4	F1-C2-C5-C6 -2°; C5-C6-C7-C8 -175°; C7-C8-C9-C10 50°; C9-C10-O11-C12 -164°; C10-O11-C12-F13 180°	13.4

**FC(F)(F)/C=C/C=C\C=C\OC(F)(F)F**

conformer	shape	energy above the lowest (kJ/mol)
1	F1-C2-C5-C6 0°; C5-C6-C7-C8 180°; C7-C8-C9-C10 180°; C9-C10-O11-C12 180°; C10-O11-C12-F13 180°	0.0
2	F1-C2-C5-C6 120°; C5-C6-C7-C8 179°; C7-C8-C9-C10 -179°; C9-C10-O11-C12 0°; C10-O11-C12-F13 61°	5.0
3	F1-C2-C5-C6 -121°; C5-C6-C7-C8 172°; C7-C8-C9-C10 -42°; C9-C10-O11-C12 175°; C10-O11-C12-F13 60°	12.2